Distorted molecules, calculated forces (eV/Å, ±0.009) and positions (Å). Atoms in the order of the SMILES, hydrogens last

CC(=O)[C@H]1CC[C@@H](N(C)C)C1:

Energy above the relaxed shape: 3.635 eV

Forces:
C1 -0.082 3.674 3.716
C2 3.605 1.278 -6.558
O3 -2.683 -0.144 3.910
C4 1.953 1.195 1.888
C5 2.252 0.700 7.001
C6 0.203 0.041 3.338
C7 -1.431 -4.298 -0.392
N8 6.608 -1.571 -1.924
C9 -0.462 1.492 4.965
C10 -5.564 6.139 -3.232
C11 -5.307 2.010 2.266
H12 0.366 -3.307 -2.784
H13 -0.063 0.111 -1.161
H14 -1.346 -0.886 0.683
H15 -0.007 -1.614 -0.706
H16 -3.104 -1.809 -4.825
H17 0.624 1.611 -2.232
H18 -0.985 -0.496 -2.581
H19 0.769 0.109 0.268
H20 0.735 0.709 0.000
H21 -0.452 -0.575 -1.371
H22 -0.076 0.078 -0.856
H23 0.303 -0.509 -0.643
H24 1.000 -0.565 1.801
H25 0.432 -2.582 0.418
H26 -0.267 -0.241 0.406
H27 1.990 -0.622 -2.232
H28 0.986 0.068 0.837

Positions:
C1 1.999 -2.797 1.331
C2 0.496 -2.385 1.464
O3 -0.080 -2.364 2.457
C4 -0.076 -1.771 0.025
C5 -1.537 -1.410 0.110
C6 -1.591 0.114 0.290
C7 -0.427 0.700 -0.501
N8 -0.162 2.037 -0.193
C9 1.016 2.380 -1.214
C10 -1.148 2.862 -0.471
C11 0.781 -0.451 -0.262
H12 2.070 -3.485 0.620
H13 2.316 -3.140 2.352
H14 2.700 -1.956 0.984
H15 0.200 -2.350 -0.807
H16 -2.029 -1.721 -0.657
H17 -1.951 -2.011 1.082
H18 -1.326 0.363 1.457
H19 -2.605 0.484 0.030
H20 -0.809 0.508 -1.544
H21 0.720 2.382 -2.220
H22 1.844 1.763 -0.858
H23 1.220 3.421 -0.883
H24 -1.612 2.850 -1.599
H25 -0.971 4.048 -0.433
H26 -2.025 2.734 0.142
H27 1.355 -0.356 -1.093
H28 1.223 -0.053 0.615

OC(O)(C[C@H]1CO1)C(F)(F)F:

Energy above the relaxed shape: 0.662 eV

Forces:
O1 0.013 0.010 -0.050
C2 -0.043 0.042 0.145
O3 0.076 -0.210 -0.046
C4 0.000 0.017 -0.114
C5 -0.638 0.849 2.081
C6 -3.377 -3.768 4.537
O7 4.494 3.456 -7.223
C8 -0.011 0.008 0.041
F9 -0.013 -0.006 -0.019
F10 0.009 0.022 -0.011
F11 0.021 -0.008 -0.025
H12 -0.016 -0.001 0.022
H13 -0.019 0.118 -0.052
H14 0.014 -0.013 -0.011
H15 -0.006 0.002 0.014
H16 0.032 -0.028 -0.057
H17 -0.331 -0.218 0.342
H18 -0.205 -0.274 0.430

Positions:
O1 1.233 1.421 0.360
C2 0.088 0.944 -0.289
O3 0.346 0.587 -1.606
C4 -0.455 -0.210 0.543
C5 0.575 -1.294 0.679
C6 0.241 -2.690 0.411
O7 0.877 -2.016 -0.444
C8 -0.938 2.083 -0.379
F9 -2.061 1.688 -0.974
F10 -0.441 3.110 -1.070
F11 -1.262 2.530 0.837
H12 1.676 2.020 -0.250
H13 0.646 -0.332 -1.610
H14 -0.728 0.157 1.531
H15 -1.348 -0.594 0.053
H16 1.417 -1.078 1.323
H17 -0.773 -2.941 0.129
H18 0.820 -3.477 0.873

OCCC(=S)OCF:

Energy above the relaxed shape: 1.125 eV

Forces:
O1 0.637 4.808 -6.369
C2 -1.208 -4.052 3.213
C3 2.721 0.564 -0.558
C4 -0.875 1.267 1.028
S5 -0.245 -0.709 0.415
O6 1.637 -1.255 -1.211
C7 1.020 4.148 1.886
F8 -1.640 -1.105 -2.608
H9 -2.549 -1.262 2.783
H10 0.968 -0.051 -0.345
H11 0.353 0.132 0.292
H12 -0.240 0.026 -0.172
H13 -0.049 -0.188 0.055
H14 0.258 -0.489 0.870
H15 -0.788 -1.832 0.719

Positions:
O1 -2.414 0.833 -0.366
C2 -1.819 0.046 0.473
C3 -0.601 0.549 1.118
C4 0.539 0.460 0.049
S5 0.874 1.649 -1.052
O6 1.139 -0.702 0.209
C7 2.197 -1.059 -0.774
F8 1.664 -1.424 -1.879
H9 -1.709 1.184 -1.117
H10 -2.616 -0.129 1.258
H11 -1.654 -0.959 0.031
H12 -0.675 1.577 1.465
H13 -0.296 -0.075 1.951
H14 2.784 -1.853 -0.384
H15 2.781 -0.069 -0.986